# Bonds broken and formed (calculated, isolated molecules, 298.15 K, bond dissociation enthalpies in kJ/mol, ±2 kJ/mol)

N#CCN1CC1 + hydrogen chloride (Cl) -> ClCN1CC1 + hydrogen cyanide (C#N); broken C-C in N#CCN1CC1 479.9, Cl-H in hydrogen chloride (Cl) 431.1; formed C-Cl in ClCN1CC1 346.7, C-H in hydrogen cyanide (C#N) 528.3; ΔH 911.0 - 875.0 = 36.0 kJ/mol

COC(=O)c1ccc(Br)nn1 + hydrogen ([H][H]) -> COC(=O)c1cccnn1 + hydrogen bromide (Br); broken C-Br in COC(=O)c1ccc(Br)nn1 325.6, H-H in hydrogen ([H][H]) 435.4; formed C-H in COC(=O)c1cccnn1 457.5, Br-H in hydrogen bromide (Br) 364.7; ΔH 761.0 - 822.2 = -61.2 kJ/mol